Reaction enthalpies from bond strengths (computed, isolated molecules, 298.15 K, bond dissociation enthalpies in kJ/mol, ±2 kJ/mol)

COC1CN(C#N)CCO1 + hydrogen peroxide, OO -> COC1CN(O)CCO1 + N#CO; broken N-C in COC1CN(C#N)CCO1 457.1, O-O in hydrogen peroxide, OO 209.5; formed N-O in COC1CN(O)CCO1 261.7, C-O in N#CO 491.9; ΔH 666.6 - 753.6 = -87.0 kJ/mol

COC1CN(C(=O)O)CCO1 + methane, C -> ethane, CC + O=C(O)N1CCOC(O)C1; broken C-O in COC1CN(C(=O)O)CCO1 351.5, C-H in methane, C 438.0; formed C-C in ethane, CC 376.5, O-H in O=C(O)N1CCOC(O)C1 444.1; ΔH 789.5 - 820.6 = -31.1 kJ/mol